Enthalpies of isomers, computed (gas phase, 298.15 K)

C4H6N2O4 (±0.8 kJ/mol)

isomer: relative enthalpy (kJ/mol)
CC(=O)N[C@H]1O[C@H]1[N+](=O)[O-]: 0
CC(=O)N[C@H]1O[C@@H]1[N+](=O)[O-]: 10

C11H16BNO2 (±1 kJ/mol)

CN(/C=C/Cc1ccccc1)CB(O)O: 0
CN(/C=C\Cc1ccccc1)CB(O)O: 13

C7H7ClN2S (±2 kJ/mol)

NC(=S)Nc1ccc(Cl)cc1: 0
CC(C)C#Cc1nnsc1Cl: 296